# Electron affinities of radicals (calculated, isolated molecules, 298.15 K, ±3 kJ/mol)

radical                           anion                              electron affinity (kJ/mol)
C#Cc1oc(-c2ccccc2)cc1OC([CH2])=O  C#Cc1oc(-c2ccccc2)cc1OC([CH2-])=O  231.0
[C]#Cc1oc(-c2ccccc2)cc1OC(C)=O    [C-]#Cc1oc(-c2ccccc2)cc1OC(C)=O    307.0